## Conformers, computed (gas phase, atoms numbered as in the SMILES, hydrogens last, machine-learned potential, ±0.4 kJ/mol)

### C(=C/c1ncccn1)/c1cccnc1

| conformer | shape | relative energy (kJ/mol) |
| --- | --- | --- |
| 1 | C1-C2-C3-N4 -23°; C2-C1-C9-C10 140° | 0.00 |
| 2 | C1-C2-C3-N4 -18°; C2-C1-C9-C10 140° | 0.13 |
| 3 | C1-C2-C3-N4 -171°; C2-C1-C9-C10 41° | 0.56 |

### C(=C\c1ncccn1)/c1cccnc1

| conformer | shape | relative energy (kJ/mol) |
| --- | --- | --- |
| 1 | C1-C2-C3-N4 -180°; C2-C1-C9-C10 0° | 0.00 |
| 2 | C1-C2-C3-N4 1°; C2-C1-C9-C10 172° | 1.99 |

### C(=C/c1ncccn1)/c1cnc2c(c1)CCOC2

| conformer | shape | relative energy (kJ/mol) |
| --- | --- | --- |
| 1 | C1-C2-C3-N4 164°; C2-C1-C9-C10 145° | 0.00 |
| 2 | C1-C2-C3-N4 160°; C2-C1-C9-C10 146° | 0.03 |
| 3 | C1-C2-C3-N4 21°; C2-C1-C9-C10 44° | 0.21 |
| 4 | C1-C2-C3-N4 167°; C2-C1-C9-C10 -50° | 0.75 |

### C(=C/c1nccnn1)/c1ccncn1

| conformer | shape | relative energy (kJ/mol) |
| --- | --- | --- |
| 1 | C1-C2-C3-N4 -22°; C2-C1-C9-C10 -44° | 0.00 |
| 2 | C1-C2-C3-N4 38°; C2-C1-C9-C10 -146° | 0.92 |
| 3 | C1-C2-C3-N4 135°; C2-C1-C9-C10 149° | 1.12 |
| 4 | C1-C2-C3-N4 -170°; C2-C1-C9-C10 40° | 1.14 |
| 5 | C1-C2-C3-N4 168°; C2-C1-C9-C10 38° | 1.80 |

### C(=C/c1nccs1)/c1cccc(/N=C/c2ccccc2)c1

| conformer | shape | relative energy (kJ/mol) |
| --- | --- | --- |
| 1 | C1-C2-C3-N4 179°; C2-C1-C8-C9 114°; C11-C12-N13-C14 -139°; N13-C14-C15-C16 -178° | 0.00 |
| 2 | C1-C2-C3-N4 179°; C2-C1-C8-C9 107°; C11-C12-N13-C14 -137°; N13-C14-C15-C16 2° | 0.03 |
| 3 | C1-C2-C3-N4 180°; C2-C1-C8-C9 98°; C11-C12-N13-C14 141°; N13-C14-C15-C16 -1° | 1.45 |
| 4 | C1-C2-C3-N4 -179°; C2-C1-C8-C9 -103°; C11-C12-N13-C14 43°; N13-C14-C15-C16 -1° | 1.95 |
| 5 | C1-C2-C3-N4 138°; C2-C1-C8-C9 142°; C11-C12-N13-C14 -139°; N13-C14-C15-C16 -177° | 2.10 |

### C(=C/c1nccs1)/c1cccc(/N=C\c2ccccc2)c1

| conformer | shape | relative energy (kJ/mol) |
| --- | --- | --- |
| 1 | C1-C2-C3-N4 176°; C2-C1-C8-C9 70°; C11-C12-N13-C14 -123°; N13-C14-C15-C16 27° | 0.00 |
| 2 | C1-C2-C3-N4 -179°; C2-C1-C8-C9 -72°; C11-C12-N13-C14 72°; N13-C14-C15-C16 29° | 0.62 |
| 3 | C1-C2-C3-N4 26°; C2-C1-C8-C9 -149°; C11-C12-N13-C14 109°; N13-C14-C15-C16 168° | 1.58 |
| 4 | C1-C2-C3-N4 23°; C2-C1-C8-C9 -139°; C11-C12-N13-C14 76°; N13-C14-C15-C16 27° | 1.74 |
| 5 | C1-C2-C3-N4 176°; C2-C1-C8-C9 117°; C11-C12-N13-C14 -64°; N13-C14-C15-C16 159° | 2.40 |